## Torsional energies (computed, isolated molecules, the rest relaxed at each angle, atoms numbered as in the SMILES, hydrogens last, ±0.1 kcal/mol)

### CO/C=C/P

C1-O2-C3-C4 angle (degrees): relative energy (kcal/mol)
- 0: 0.0
- 60: 5.5
- 120: 4.0
- 180: 2.2
- 240: 4.0
- 300: 5.5

### O=C1C=CC=C[C@@H]1c1ccc([N+](=O)[O-])cc1

C10-C11-N12-O13 angle (degrees): relative energy (kcal/mol)
- 0: 0.0
- 60: 3.7
- 120: 3.6
- 180: 0.0
- 240: 3.7
- 300: 3.7

### C1=C[C@@H](C2CC2)CO1

C2-C3-C4-C5 angle (degrees): relative energy (kcal/mol)
- 0: 2.7
- 60: 0.9
- 120: 3.2
- 180: 2.6
- 240: 1.7
- 300: 1.6